**Geometry, computed (gas phase, Å, at the energy minimum)**

24
C7H10F2N4O
H -3.1119 -1.1943 -1.3157
N -0.8648 -0.0430 -0.4093
H 3.0590 -1.8518 -0.5859
H -2.8158 0.3015 -2.2101
H -2.6183 -1.2561 -3.0103
C -0.5524 1.7876 1.8440
C 2.0241 -1.5879 -0.7969
O -1.6527 1.8816 1.3292
C -1.0245 -0.7686 -1.6577
N 1.6606 0.8358 1.9355
F 1.2940 -2.7464 -0.7631
N -0.1284 2.4888 2.9066
H 0.8075 2.3556 3.2456
H -1.5712 0.6221 -0.1262
C 2.3038 -0.0459 1.2081
H -0.7557 3.1598 3.3036
H -0.3957 -0.3309 -2.4352
C -2.4815 -0.7265 -2.0702
N 0.4134 0.8969 1.3503
F 1.9667 -1.1619 -2.0960
H -0.7007 -1.7980 -1.5178
C 1.5293 -0.5791 0.1532
C 0.2899 0.0522 0.2676
H 3.3253 -0.2917 1.4508
SMILES: CCNc1c(C(F)F)cnn1C(N)=O

17
C5H9N3
N -0.3463 -0.5482 -0.6166
C -0.9708 -2.7200 0.2833
H -0.2865 -3.2381 -0.3895
H 0.0827 -1.0464 -1.3817
H 0.4965 -1.3860 1.1345
H -1.1647 -0.8198 1.2607
H -1.9465 -2.6694 -0.1963
H 1.0608 3.5081 0.7106
C 1.0611 2.5535 -1.1655
C 0.2918 1.5165 0.6226
N 0.6778 1.3739 -1.5995
C -0.4607 -1.3290 0.5990
H 0.0250 1.3689 1.6512
C 0.1910 0.7234 -0.4937
H -1.0585 -3.3132 1.1915
N 0.8488 2.6981 0.1604
H 1.4984 3.3278 -1.7708
SMILES: CCNc1c[nH]cn1

36
C12H20FN2P
H -1.6623 -2.1725 2.3267
C 1.0219 3.6034 -1.1892
C 2.6656 -1.7526 0.1685
H -4.1019 -2.4387 1.8847
H 2.5393 -0.0243 -1.0566
C -3.4645 -1.8806 1.1991
H 4.5772 -2.7352 0.0749
P 1.2047 1.9216 -1.8968
H 2.7006 -1.6142 1.2536
C -2.2433 -1.3343 1.9350
H 4.6541 -0.9917 -0.1774
H -3.2273 0.4147 2.7202
H 0.6442 2.7206 -4.0960
N 2.0024 -0.6335 -0.4594
C 0.1811 0.9157 -0.7707
H -4.0413 -1.0581 0.7787
F -1.7189 2.2651 -0.9472
H 1.5475 4.3065 -1.8355
C -1.3563 -0.5729 0.9837
H -3.3030 -0.9945 3.7886
C 4.0705 -1.8886 -0.3830
C 0.1492 2.0538 -3.3899
H -1.8040 -0.0677 3.6464
H -0.8439 2.4369 -3.1664
C -1.1343 1.1830 -0.4051
H -0.0187 3.9054 -1.0975
H 4.0473 -2.0454 -1.4607
C -2.6683 -0.4403 3.0972
H 1.4939 3.6285 -0.2082
C -0.0628 -0.9807 0.7224
C 0.7361 -0.2426 -0.1721
H 2.1009 -2.6692 -0.0207
N -1.9036 0.5160 0.4131
H 0.3243 -1.8630 1.2091
H -3.1710 -2.5431 0.3850
H 0.0646 1.0728 -3.8547
SMILES: CCNc1cc(C(C)C)nc(F)c1P(C)C

35
C10H15N9O
H 4.2014 3.6235 1.1600
C 1.4465 -2.1927 -0.7834
H -3.7996 -5.1533 -1.5103
C 2.1221 4.5316 2.2133
C -3.9433 -4.2345 -2.0772
H -5.0037 -3.9937 -2.0758
C 2.2505 3.3625 1.5078
H 4.2653 1.6712 -0.2803
H -3.6394 -4.4124 -3.1085
H -2.0583 -1.0531 -0.1787
H -1.4762 2.0044 0.9134
H -3.3237 -2.1730 -2.0250
C 1.0601 2.6010 1.4216
H 2.4652 -2.5080 -0.9707
N 3.4834 2.3076 -0.2350
N 0.9807 4.9287 2.8103
N 0.4983 -2.9969 -1.2386
H 2.9666 5.1970 2.3475
N -1.7373 -3.4269 -1.4773
N -0.0562 3.0416 2.0201
H -0.3726 0.3654 1.9144
H -3.4708 -2.9254 -0.4412
N 0.9841 1.4244 0.7755
C -1.0542 -1.4072 -0.3448
H -1.4156 -4.1991 -2.0351
C -0.7694 -2.6039 -1.0197
N 1.2983 -1.0427 -0.1264
N 3.4871 2.9164 1.0455
H 3.5724 2.9979 -0.9718
O -1.3415 1.2363 0.3394
H 1.7754 1.0951 0.2440
N -0.0801 4.1782 2.7095
C -0.1976 0.6093 0.8593
C 0.0284 -0.6711 0.0874
C -3.1463 -3.0983 -1.4693
SMILES: CCNc1cc([C@H](O)Nc2nnncc2NN)ncn1

48
C16H25FN4OS
H -0.6773 -1.2334 4.5993
N -0.6420 -2.1481 4.1679
H 3.1992 0.8196 -1.8904
N -2.8875 0.5165 -2.5304
C 0.3834 -0.6771 -1.4303
H 0.3334 -3.0103 0.3881
H 4.2585 0.3185 -0.5709
C -1.1034 1.6055 -1.2788
S 0.9954 -0.2729 2.2668
H 0.7752 2.5493 1.1182
H 0.0001 3.6130 -0.0692
H 0.3328 -2.4251 4.1605
N 0.2438 -2.8154 1.3760
H 3.0275 1.5376 2.8198
H -3.0024 -0.1543 -3.2725
H 3.9202 1.8171 1.3401
H -2.9315 2.4792 -3.3091
H 2.3069 -1.5911 0.7900
H -1.7536 -3.6642 1.3975
H -2.1602 -1.7123 2.8282
C -4.8455 1.5180 -3.5543
H -0.6812 -4.2761 2.6877
C -3.5735 1.7715 -2.7710
C -0.9237 -3.4183 2.0630
H -1.6768 2.5184 -1.2142
N 2.2110 0.3619 -0.1152
H -5.3776 2.4506 -3.7287
C 0.1521 1.5652 -0.6735
H -4.6212 1.0754 -4.5255
H -3.8190 2.2261 -1.8101
C 0.9268 0.4018 -0.7364
C -0.2431 -1.4730 1.6991
H -1.2081 -1.5493 -2.5451
C 3.3037 0.1246 -1.0599
C 2.3089 -0.5250 1.0428
C -1.1432 -2.0947 2.8173
H -0.8413 -1.0122 0.9102
H 3.3228 -0.8973 -1.4505
H 4.7846 1.2264 2.7899
F 1.0944 -1.8261 -1.4911
H 1.6621 3.0453 -0.3093
O 4.3953 -1.1423 2.0155
C 3.8628 1.1761 2.2192
C 3.6154 -0.2460 1.7924
C -0.8524 -0.6640 -2.0363
C -1.6240 0.5015 -1.9620
C 0.6745 2.7682 0.0556
H -5.5025 0.8411 -3.0110
SMILES: CCNc1cc(C)c(N(C)[C@H](S[C@H]2NC[C@H]2N)C(C)=O)c(F)c1

48
C16H25FN4OS
H 0.1634 5.1348 -1.8694
C -1.9907 -5.1440 0.3393
H -2.9565 -7.0656 0.4437
H -1.1810 0.7261 -3.3845
C -0.1055 -0.7317 1.2945
C 0.0508 0.4019 2.2637
H -0.5556 -3.6454 -1.2308
C -0.3667 1.4830 -1.5875
H 2.3161 4.6060 -1.0108
H 0.8065 2.6230 0.7100
H 1.5997 4.1767 2.4174
C 1.5368 3.8412 -0.9427
H 3.1037 -0.7526 -0.9406
C -0.9222 -1.8053 1.6087
H -2.3066 -4.9567 -0.6882
H -0.9804 -5.5693 0.2933
H -1.0956 4.1591 0.4477
N -2.0045 -3.8890 1.0625
C 1.1064 1.0599 -1.5234
C -0.1150 4.5281 0.1540
C 0.5536 -0.6925 0.0533
C 0.3559 -1.7746 -0.7909
H 3.4824 0.8378 -0.2519
H 1.0975 0.6756 2.3892
C -2.9429 -6.1258 0.9917
H -0.3635 0.1337 3.2340
H 2.8453 3.6285 1.5446
H -1.4359 -1.8142 2.5626
C 2.8280 -0.0253 -0.1676
H -0.1807 2.1659 -3.6172
H -3.9536 -5.7216 1.0122
H 0.0316 5.5565 0.4877
H -2.6374 -6.3409 2.0164
C -1.1279 -2.8713 0.7203
N 1.4306 0.4000 -0.2650
H -1.8099 2.3166 -2.9036
H -2.1296 -3.9921 2.0562
F 1.0026 -1.8006 -1.9799
H 1.2905 0.4164 -2.3945
C 1.0966 3.6536 0.5204
C -0.9184 1.7012 -2.9676
N 0.1862 4.3101 -1.2850
H 2.9725 -0.4866 0.8076
H -0.4748 1.2779 1.8839
N 2.0184 4.2131 1.4952
O -1.0480 1.5584 -0.5920
S 2.1915 2.4733 -1.9130
C -0.4637 -2.8535 -0.5041
SMILES: CCNc1cc(C)c(N(C)[C@H](S[C@H]2NC[C@@H]2N)C(C)=O)c(F)c1